Conformers (calculated, isolated molecules, atoms numbered as in the SMILES, hydrogens last, ±0.4 kJ/mol)

CP(C)[C@H]1CC[C@@H](/N=C\c2ccc3ncnnc3c2)C1:

| conformer | shape | energy above the lowest (kJ/mol) |
| --- | --- | --- |
| 1 | C1-P2-C4-C5 75°; C6-C7-N8-C9 -135°; N8-C9-C10-C11 136° | 0.0 |
| 2 | C1-P2-C4-C5 175°; C6-C7-N8-C9 -110°; N8-C9-C10-C11 -139° | 0.1 |
| 3 | C1-P2-C4-C5 -179°; C6-C7-N8-C9 -146°; N8-C9-C10-C11 144° | 1.9 |
| 4 | C1-P2-C4-C5 72°; C6-C7-N8-C9 -109°; N8-C9-C10-C11 -138° | 2.1 |
| 5 | C1-P2-C4-C5 71°; C6-C7-N8-C9 -109°; N8-C9-C10-C11 43° | 3.3 |

NCc1ccc2ccc(CO)cc2n1:

| conformer | shape | energy above the lowest (kJ/mol) |
| --- | --- | --- |
| 1 | H15-N1-C2-C3 -47°; N1-C2-C3-C4 -161°; C8-C9-C10-O11 -53°; C9-C10-O11-H25 -58° | 0.0 |
| 2 | H15-N1-C2-C3 -65°; N1-C2-C3-C4 152°; C8-C9-C10-O11 57°; C9-C10-O11-H25 57° | 0.2 |
| 3 | H15-N1-C2-C3 -174°; N1-C2-C3-C4 44°; C8-C9-C10-O11 -55°; C9-C10-O11-H25 -56° | 1.3 |
| 4 | H15-N1-C2-C3 -39°; N1-C2-C3-C4 -154°; C8-C9-C10-O11 55°; C9-C10-O11-H25 57° | 2.4 |
| 5 | H15-N1-C2-C3 57°; N1-C2-C3-C4 180°; C8-C9-C10-O11 44°; C9-C10-O11-H25 -172° | 4.7 |